Calculated conformers of O[C@H]([C@H]1CC[C@H]2C[C@H]21)[C@@H]1CCC[C@@H]2CCCC[C@H]2N1 (gas phase, atoms numbered as in the SMILES, hydrogens last, from a machine-learned potential, ±0.4 kJ/mol):

| conformer | shape | energy above the lowest (kJ/mol) |
| --- | --- | --- |
| 1 | H20-O1-C2-C3 -180°; O1-C2-C3-C4 58°; O1-C2-C9-C10 -166°; C12 on C13 equatorial; N19 on C18 equatorial | 0.00 |
| 2 | H20-O1-C2-C3 171°; O1-C2-C3-C4 -37°; O1-C2-C9-C10 67°; C12 on C13 equatorial; N19 on C18 equatorial; hydrogen bond O1-H···N19 2.13 Å | 1.55 |
| 3 | H20-O1-C2-C3 81°; O1-C2-C3-C4 -60°; O1-C2-C9-C10 173°; C12 on C13 equatorial; N19 on C18 equatorial; hydrogen bond O1-H···N19 2.10 Å | 4.80 |
| 4 | H20-O1-C2-C3 81°; O1-C2-C3-C4 52°; O1-C2-C9-C10 -167°; hydrogen bond O1-H···N19 2.23 Å | 6.36 |
| 5 | H20-O1-C2-C3 96°; O1-C2-C3-C4 44°; O1-C2-C9-C10 -175°; C12 on C13 equatorial; N19 on C18 equatorial; hydrogen bond O1-H···N19 2.11 Å | 7.14 |